Isomers, calculated (gas phase, 298.15 K):

C9H17NO4 (±3 kJ/mol)

isomer: relative enthalpy (kJ/mol)
CO[C@@H](CCNC(C)=O)COC(C)=O: 12.5
COCCC(=O)O[C@@H](C)CNC(C)=O: 0.0
CC(=O)OC[C@@H](CCC(=O)O)N(C)C: 5.1
COC(=O)C[C@@H](C)OC(=O)CN(C)C: 46.4

C11H12N2O (±3 kJ/mol)

c1cnnc(CCCc2ccoc2)c1: 122.9
COc1ccc(-c2ccc(N)[nH]2)cc1: 0.0
c1ccc(CCCc2ncon2)cc1: 46.0
COCc1cc(-c2ccccc2)n[nH]1: 39.7

C7H10O (±0.8 kJ/mol)

C#CCO/C=C/CC: 0.0
C#CCO/C=C\CC: 3.3

C13H23F2NO (±3 kJ/mol)

FC(F)[C@@H]1CCC[C@H](CN[C@@H]2CCCOC2)C1: 109.6
CCO[C@@]1(NC)CC[C@@H]2C[C@@H](CF)C[C@H](F)[C@@H]21: 119.4
CCO[C@@H]1C[C@H]2CCCC[C@@H]2C[C@@H]1C(N)(F)F: 0.0
CC(C)[C@@H]1C[C@@H](C(F)F)[C@H]2CNCC[C@@H]2CO1: 120.2

C9H19N (±1.9 kJ/mol)

CN(C)CC(C)(C)C1CC1: 148.1
CC[C@@H]1CCCC[C@H]1CN: 0.0
CCN1CCC[C@@H]1C(C)C: 36.9
CC[C@@H]1CCC[C@H]1N(C)C: 58.6

C14H17NO2 (±3 kJ/mol)

C=C[C@@H](CC(C)=O)O/C=C\c1ccc(N)cc1: 96.6
Nc1ccc([C@@H]2C(=O)OC[C@H]2C2CCC2)cc1: 0.0
COc1ccc(CC(=O)/N=C\C2CCC2)cc1: 118.5
COc1ccc(/C(=C/NC(C)=O)C2CC2)cc1: 80.8
C=CCNC(=O)[C@@H](CC=O)Cc1ccccc1: 4.7
CC[C@@H]1CCC=C[C@H]1c1ccc([N+](=O)[O-])cc1: 238.0
C#CCC[C@@H](C)OC(=O)Cc1ccc(N)cc1: 75.4
C=C[C@@H](Cc1ccccc1)C[C@H](C=C)[N+](=O)[O-]: 323.9

C7H16S2 (±1.7 kJ/mol)

CSCSCC(C)(C)C: 23.4
CSCCCCCSC: 48.2
CCCSSCC(C)C: 0.0

C7H12O2S (±0.8 kJ/mol)

C=C[C@@H](OC/C=C/O)SC: 0.0
C=C[C@@H](OC/C=C\O)SC: 0.2